Computed reaction energies (isolated molecules, 298.15 K, from a machine-learned potential, ±0.03 eV)

reaction	type	reaction enthalpy (eV)	ΔG (eV)
O=[N+]([O-])c1cnccc1Cl + chlorine (ClCl) = O=[N+]([O-])c1c(Cl)ccnc1Cl + hydrogen chloride (Cl)	chlorination of the aromatic ring	-1.171	-1.156
O=[N+]([O-])c1cnccc1Cl + nitric acid (O[N+](=O)[O-]) = O=[N+]([O-])c1cncc([N+](=O)[O-])c1Cl + water (O)	nitration of the aromatic ring with nitric acid	-0.818	-0.764
O=[N+]([O-])c1cnccc1Cl + chlorine (ClCl) = O=[N+]([O-])c1cnc(Cl)cc1Cl + hydrogen chloride (Cl)	chlorination of the aromatic ring	-1.263	-1.241
O=[N+]([O-])c1cnccc1Cl + nitric acid (O[N+](=O)[O-]) = O=[N+]([O-])c1nccc(Cl)c1[N+](=O)[O-] + water (O)	nitration of the aromatic ring with nitric acid	-0.887	-0.825
O=[N+]([O-])c1cnccc1Cl + 3 hydrogen ([H][H]) = Nc1cnccc1Cl + 2 water (O)	reduction of the nitro group with hydrogen	-5.166	-5.018